Conformers, calculated (gas phase, atoms numbered as in the SMILES, hydrogens last, ±0.4 kJ/mol)

**COC[C@H]1CC[C@H]1Cc1ccccc1**

{"conformer": "1", "shape": "C1-O2-C3-C4 -179°; O2-C3-C4-C5 -173°; C6-C7-C8-C9 -75°; C7-C8-C9-C10 -76°", "energy_above_the_lowest_kj_per_mol": 0.00}
{"conformer": "2", "shape": "C1-O2-C3-C4 178°; O2-C3-C4-C5 -49°; C6-C7-C8-C9 175°; C7-C8-C9-C10 -117°", "energy_above_the_lowest_kj_per_mol": 0.62}
{"conformer": "3", "shape": "C1-O2-C3-C4 180°; O2-C3-C4-C5 -47°; C6-C7-C8-C9 166°; C7-C8-C9-C10 30°", "energy_above_the_lowest_kj_per_mol": 1.62}
{"conformer": "4", "shape": "C1-O2-C3-C4 -179°; O2-C3-C4-C5 70°; C6-C7-C8-C9 -75°; C7-C8-C9-C10 -77°", "energy_above_the_lowest_kj_per_mol": 3.97}
{"conformer": "5", "shape": "C1-O2-C3-C4 -180°; O2-C3-C4-C5 -43°; C6-C7-C8-C9 -75°; C7-C8-C9-C10 -78°", "energy_above_the_lowest_kj_per_mol": 4.43}

**COC[C@H]1CC[C@@H]1Cc1ccccc1**

{"conformer": "1", "shape": "C1-O2-C3-C4 -175°; O2-C3-C4-C5 -54°; C6-C7-C8-C9 -167°; C7-C8-C9-C10 -71°", "energy_above_the_lowest_kj_per_mol": 0.00}
{"conformer": "2", "shape": "C1-O2-C3-C4 178°; O2-C3-C4-C5 -172°; C6-C7-C8-C9 -57°; C7-C8-C9-C10 -88°", "energy_above_the_lowest_kj_per_mol": 2.23}
{"conformer": "3", "shape": "C1-O2-C3-C4 -180°; O2-C3-C4-C5 -173°; C6-C7-C8-C9 -58°; C7-C8-C9-C10 -87°", "energy_above_the_lowest_kj_per_mol": 2.24}
{"conformer": "4", "shape": "C1-O2-C3-C4 -180°; O2-C3-C4-C5 -172°; C6-C7-C8-C9 69°; C7-C8-C9-C10 83°", "energy_above_the_lowest_kj_per_mol": 3.50}